# Geometry (calculated, isolated molecules, Å, at the energy minimum)

## CC(=O)c1cc(C=O)[nH]n1, C6H6N2O2

16
CC(=O)c1cc(C=O)[nH]n1 C6H6N2O2
C -2.201 0.044 1.955
C -1.886 -0.125 0.496
O -2.736 -0.328 -0.346
C -0.465 -0.035 0.088
C 0.053 -0.162 -1.215
C 1.414 -0.001 -1.057
C 2.528 -0.017 -2.000
O 3.676 0.149 -1.647
N 1.624 0.204 0.269
N 0.506 0.188 0.982
H -3.271 -0.058 2.101
H -1.663 -0.700 2.540
H -1.861 1.021 2.297
H -0.498 -0.344 -2.119
H 2.263 -0.191 -3.052
H 2.516 0.356 0.708

Rotational constants (GHz): 4.417, 0.718, 0.620

## CC(=O)c1cc(C=O)n[nH]1, C6H6N2O2

16
CC(=O)c1cc(C=O)n[nH]1 C6H6N2O2
C -0.868 0.343 -2.512
C 0.397 0.606 -1.751
O 1.388 1.101 -2.253
C 0.419 0.238 -0.324
C -0.503 -0.323 0.535
C 0.175 -0.401 1.767
C -0.309 -0.913 3.053
O -1.424 -1.357 3.209
N 1.423 0.076 1.674
N 1.541 0.453 0.410
H -0.749 0.680 -3.537
H -1.702 0.865 -2.043
H -1.095 -0.722 -2.495
H -1.510 -0.633 0.326
H 0.420 -0.864 3.876
H 2.397 0.851 0.063

Rotational constants (GHz): 3.402, 0.776, 0.634

## CC(=O)c1cc(CN)[nH]n1, C6H9N3O

19
CC(=O)c1cc(CN)[nH]n1 C6H9N3O
C -0.093 3.301 -1.352
C -0.875 2.396 -0.441
O -1.884 2.757 0.132
C -0.376 1.017 -0.258
C -0.960 -0.006 0.520
C -0.118 -1.082 0.365
C -0.149 -2.487 0.867
N 1.218 -2.996 0.983
N 0.876 -0.664 -0.457
N 0.751 0.608 -0.846
H -0.096 2.894 -2.363
H -0.544 4.288 -1.343
H 0.947 3.348 -1.034
H -1.863 0.057 1.100
H -0.724 -2.516 1.796
H -0.673 -3.116 0.146
H 1.211 -3.997 1.118
H 1.675 -2.592 1.790
H 1.677 -1.210 -0.723

Rotational constants (GHz): 4.115, 0.696, 0.608

## CC(=O)c1cc(Cl)[nH]n1, C5H5ClN2O

14
CC(=O)c1cc(Cl)[nH]n1 C5H5ClN2O
C 2.159 0.421 1.002
C 0.678 0.420 1.253
O 0.189 0.720 2.323
C -0.204 0.031 0.130
C -1.613 -0.052 0.152
C -1.930 -0.450 -1.120
Cl -3.426 -0.766 -1.864
N -0.771 -0.580 -1.808
N 0.301 -0.290 -1.063
H 2.398 1.092 0.179
H 2.485 -0.574 0.703
H 2.671 0.732 1.907
H -2.275 0.149 0.972
H -0.663 -0.855 -2.768

Rotational constants (GHz): 4.294, 0.719, 0.619

## CC(=O)c1cc(O)n[nH]1, C5H6N2O2

15
CC(=O)c1cc(O)n[nH]1 C5H6N2O2
C -2.182 -0.743 0.880
C -1.598 0.257 -0.075
O -2.277 1.039 -0.713
C -0.135 0.270 -0.229
C 0.886 -0.471 0.342
C 2.046 0.055 -0.248
O 3.305 -0.352 -0.003
N 1.785 1.031 -1.107
N 0.446 1.143 -1.077
H -3.262 -0.637 0.899
H -1.913 -1.753 0.571
H -1.775 -0.586 1.879
H 0.813 -1.261 1.066
H 3.891 0.187 -0.542
H -0.032 1.820 -1.644

Rotational constants (GHz): 4.353, 1.049, 0.850

## CC(=O)c1cc(S)n[nH]1, C5H6N2OS

15
CC(=O)c1cc(S)n[nH]1 C5H6N2OS
C -0.564 2.312 0.827
C 0.492 1.256 0.982
O 1.464 1.391 1.700
C 0.320 0.010 0.218
C -0.646 -0.440 -0.665
C -0.204 -1.724 -1.036
S -1.004 -2.817 -2.144
N 0.942 -2.046 -0.434
N 1.234 -0.977 0.318
H -0.312 3.166 1.447
H -1.535 1.913 1.120
H -0.635 2.617 -0.216
H -1.531 0.076 -0.991
H -0.085 -3.779 -2.013
H 2.063 -0.957 0.886

Rotational constants (GHz): 4.045, 0.733, 0.623